## Enthalpies of isomers of C13H14S, computed (gas phase, 298.15 K, from a machine-learned potential, ±1 kJ/mol)

isomer,enthalpy above the lowest of these (kJ/mol)
C=CC[C@@H]1C=C[C@H](c2cccs2)C=C1,0
C=CC[C@@H]1C=C[C@@H](c2cccs2)C=C1,1